Bond dissociation enthalpy by substituent (calculated, gas phase, 298.15 K, from a machine-learned potential, ±2 kJ/mol)

| substituent | molecule | product | bond dissociation enthalpy (kJ/mol) |
| --- | --- | --- | --- |
| cyano | N#CC(CO)CCC(=O)O | N#C[C](CO)CCC(=O)O + [H] | 379.1 |
| phenyl | O=C(O)CCC(CO)c1ccccc1 | O=C(O)CC[C](CO)c1ccccc1 + [H] | 379.2 |
| 4-pyridyl | O=C(O)CCC(CO)c1ccncc1 | O=C(O)CC[C](CO)c1ccncc1 + [H] | 383.4 |
| methyl | CC(CO)CCC(=O)O | C[C](CO)CCC(=O)O + [H] | 403.9 |
| phenoxy | O=C(O)CCC(CO)Oc1ccccc1 | O=C(O)CC[C](CO)Oc1ccccc1 + [H] | 404.1 |
| propargyl | C#CCC(CO)CCC(=O)O | C#CC[C](CO)CCC(=O)O + [H] | 406.5 |
| H | O=C(O)CCCCO | O=C(O)CC[CH]CO + [H] | 419.4 |